Enthalpies of isomers, computed (gas phase, 298.15 K)

C10H10F3N (±0.2 kcal/mol):

isomer: ΔH relative to the lowest isomer listed (kcal/mol)
N[C@H]1C[C@H]1c1ccc(C(F)(F)F)cc1: 0.1
N[C@H]1C[C@@H]1c1ccc(C(F)(F)F)cc1: 0.0

C11H14O2 (±0.2 kcal/mol):

OCC/C=C\[C@H](O)c1ccccc1: 0.3
OCC/C=C/[C@H](O)c1ccccc1: 0.0

C10H18N4O5S (±0.9 kcal/mol):

NS(=O)(=O)[C@H]1CC[C@H]2NC[C@@H](C(=O)[N+](=O)[O-])[C@@H]2CCN1: 33.8
COc1c(C=O)nn(CN)c1[C@](N)(CCO)S(C)(=O)=O: 0.0

C10H9F3OS (±0.2 kcal/mol):

C=C(CO/C=C\C(F)(F)F)c1cccs1: 2.8
C=C(CO/C=C/C(F)(F)F)c1cccs1: 0.0

C12H15F2N5O3 (±0.3 kcal/mol):

NCc1cc(O[C@H](C/C=N\O)Cc2cn[nH]n2)c(C(F)F)o1: 1.4
NCc1cc(O[C@H](C/C=N/O)Cc2cn[nH]n2)c(C(F)F)o1: 0.0

C12H18 (±0.2 kcal/mol):

C=CC[C@H]1C=CCC[C@H]1C1CC1: 1.1
C=CC[C@H]1C=CCC[C@@H]1C1CC1: 0.0

C9H19NS (±0.2 kcal/mol):

CS/C=C\N(C)CC(C)(C)C: 3.2
CS/C=C/N(C)CC(C)(C)C: 0.0

C11H18N2O (±0.2 kcal/mol):

CC(C)CC(=O)[C@H]1C[C@@H](C)CN1C#N: 0.3
CC(C)CC(=O)[C@H]1C[C@H](C)CN1C#N: 0.0